**Computed geometry of N#Cc1nc(CO)co1, C5H4N2O2 (isolated molecules, Å, at the energy minimum)**

Rotational constants (GHz): 4.339, 0.982, 0.830

13
C5H4N2O2
H -1.627 0.046 1.834
N -0.481 -0.432 -0.692
C -0.928 0.788 1.439
C 0.640 -1.567 -2.532
H -0.369 1.206 2.273
N 0.693 -2.115 -3.549
C 0.003 0.125 0.485
O 1.730 -0.706 -0.609
H -2.082 1.510 0.066
O -1.620 1.861 0.832
H 2.121 0.223 1.212
C 0.574 -0.894 -1.278
C 1.345 -0.044 0.520